## Bonds broken and formed, computed (gas phase, 298.15 K, bond dissociation enthalpies in kJ/mol, ±2 kJ/mol)

CC(C)(C)CC=CC=O + O -> CC(C)(C)CC=CC(=O)O + [H][H]: ΔH -15 kJ/mol
  broken: C-H in CC(C)(C)CC=CC=O 378, O-H in O 496
  formed: C-O in CC(C)(C)CC=CC(=O)O 454, H-H in [H][H] 435